## Stick-man of single atoms of H, Na and O, Na3H7O8, computed

Start (Å):
H 0.91 1.51 0.08
O -0.79 1.49 0.10
O -1.77 0.05 -0.01
O -0.90 -1.58 -0.04
O 0.82 -1.49 0.08
H -0.02 -3.47 -0.03
H 0.05 -5.14 -0.00
H 0.01 -6.91 0.04
O -4.06 -1.30 -0.05
H -2.57 -2.11 -0.07
O 2.28 -3.51 -0.01
Na 4.05 -3.44 0.02
H -2.85 -11.59 0.11
O -2.03 -10.25 0.00
Na -1.29 -8.88 -0.15
H 1.22 -8.87 0.04
O 2.03 -10.15 0.00
Na 2.89 -11.56 0.02

Relaxed: Na3H3O3, HO2, O2 (oxygen), H2 (hydrogen) and HO
Energy released: 33.1 eV, ±2%

Relaxed positions (Å):
H -0.84 1.13 -0.97
O -1.09 0.47 -0.31
O -2.28 0.04 -0.71
O -0.39 -2.55 0.30
O 0.73 -2.13 0.42
H -2.49 -4.79 -0.83
H -2.77 -4.28 -0.36
H -0.25 -5.23 -0.24
O -2.97 -2.01 1.37
H -2.79 -1.34 0.68
O 0.43 -5.91 -0.20
Na 2.50 -6.06 -0.43
H -0.23 -10.75 0.13
O 0.42 -10.05 0.15
Na 0.11 -7.95 0.37
H 4.07 -7.89 0.70
O 3.30 -7.96 0.13
Na 2.50 -9.95 -0.04

Heated to 2200 K, 1.5 ps at each temperature: Na3H2O4, H2O, O2, H2 (hydrogen) and HO

---

## Table of single atoms of Al, Cl and H, Al5H10Cl7

Start (Å):
Cl -3.04 -2.09 -0.01
H -1.62 -2.11 0.04
Al -0.15 -2.12 0.06
H 1.29 -2.13 0.03
Cl 2.75 -2.08 0.04
H 3.14 -0.97 -0.04
H 3.04 0.60 0.07
H 3.09 2.00 0.10
Al 1.55 2.12 0.04
Cl 0.08 2.08 -0.09
Cl -1.45 2.08 -0.07
H -2.81 2.01 0.02
H -3.14 0.90 0.06
Cl -3.03 -0.59 0.17
H -3.00 -2.09 -1.62
Al -3.02 -2.11 -3.07
Cl -3.06 1.96 -1.56
H -3.00 2.17 -3.07
Cl 2.99 -2.04 -1.55
Al 3.00 -2.00 -3.01
Al 3.09 2.01 -1.69
H 3.13 2.03 -3.15

Relaxed: Al5H4Cl3, 4 HCl (hydrogen chloride) and H2
Energy released: 78.4 eV, ±2%

Relaxed positions (Å):
Cl -4.24 -2.62 -1.04
H -2.95 -2.68 -1.11
Al -0.31 -2.04 -1.07
H 1.44 -4.60 0.76
Cl 3.73 -0.24 -0.18
H 0.87 -4.84 1.18
H 1.14 1.36 -0.48
H 2.05 1.31 2.01
Al 1.89 0.49 0.70
Cl 0.59 -1.26 1.06
Cl -1.18 3.66 0.59
H -1.44 4.09 -0.60
H -2.13 1.68 -0.07
Cl -2.70 0.55 -0.33
H -0.07 -0.28 -1.64
Al -1.61 -0.31 -2.80
Cl -1.88 4.07 -2.89
H -0.99 3.10 -2.84
Cl 1.68 -2.67 -1.94
Al 3.34 -0.90 -2.77
Al 0.62 1.32 -2.18
H 1.98 0.43 -2.63

Heated to 2200 K, 1.5 ps at each temperature: Al3H3, AlHCl2, 4 HCl (hydrogen chloride), AlCl and H2

---

## Tree of single atoms of S and Zn, Zn3S9

Start (Å):
S -0.03 0.06 0.01
Zn -0.01 2.08 -0.08
S 0.09 4.08 -0.05
S -0.11 6.19 -0.11
S 0.06 8.33 -0.10
S -0.10 10.42 0.04
S -4.50 4.43 0.06
Zn -2.16 3.84 -0.03
Zn 2.24 3.77 0.06
S 4.55 4.36 -0.08
S -2.97 8.15 0.01
S 3.12 8.11 -0.16

Relaxed: Zn3S9
Energy released: 315 kcal/mol, ±2%